Relaxed molecules: calculated positions (nm); atoms in no particular order

C1: at (-0.0430, 0.0719, -0.0680)
C2: at (0.1595, 0.0336, 0.0749)
C3: at (-0.0842, 0.2117, 0.2541)
C4: at (-0.0365, -0.0632, -0.1425)
O5: at (-0.1797, -0.0401, -0.3361)
H6: at (-0.2371, -0.1449, -0.1052)
H7: at (-0.1673, -0.3356, 0.0300)
O8: at (0.0390, 0.0027, -0.3569)
H9: at (0.0134, 0.1468, -0.1242)
H10: at (-0.1341, 0.1273, 0.3001)
H11: at (0.1601, -0.0671, 0.2698)
H12: at (0.0381, 0.2833, 0.1004)
O13: at (0.1965, -0.1043, 0.0636)
H14: at (-0.0974, 0.3085, 0.3001)
C15: at (-0.0701, -0.0352, -0.2869)
C16: at (-0.0944, -0.2670, -0.0108)
H17: at (-0.0393, -0.0137, 0.1298)
H18: at (-0.1470, 0.1052, -0.0649)
H19: at (0.3268, -0.0195, 0.2089)
H20: at (0.2216, 0.1001, 0.0153)
H21: at (0.0079, 0.0230, -0.4461)
C22: at (-0.0102, 0.1965, 0.1444)
H23: at (0.0653, -0.1015, -0.1379)
C24: at (0.0120, 0.0655, 0.0748)
H25: at (0.0100, -0.2853, 0.0109)
C26: at (0.2221, -0.0357, 0.1869)
C27: at (-0.1322, -0.1628, -0.0845)

Bonds of each atom but hydrogen, with their lengths:
C1: C4 0.1544, H9 0.1093, H18 0.1092, C24 0.1532
C2: O13 0.1432, H20 0.1088, C24 0.1509, C26 0.1458
C3: H10 0.1083, H14 0.1080, C22 0.1332
C4: C1 0.1544, C15 0.1509, H23 0.1089, C27 0.1498
O5: C15 0.1202
O8: C15 0.1351, H21 0.0966
O13: C2 0.1432, C26 0.1434
C15: C4 0.1509, O5 0.1202, O8 0.1351
C16: H7 0.1081, H25 0.1082, C27 0.1331
C22: C3 0.1332, H12 0.1086, C24 0.1500
C24: C1 0.1532, C2 0.1509, H17 0.1092, C22 0.1500
C26: C2 0.1458, H11 0.1082, O13 0.1434, H19 0.1082
C27: C4 0.1498, H6 0.1084, C16 0.1331

Double bonds: C3=C22, O5=C15, C16=C27

SMILES: C=C[C@@H](C[C@@H](C=C)C(=O)O)[C@H]1CO1

Atoms in the order of the SMILES: C3, C22, C24, C1, C4, C27, C16, C15, O5, O8, C2, C26, O13


H1: at (-0.1381, 0.0232, -0.1029)
H2: at (-0.0685, -0.0631, 0.1886)
H3: at (0.0688, 0.0518, -0.1505)
H4: at (0.3429, 0.0250, -0.0168)
C5: at (-0.1552, -0.0090, -0.0012)
F6: at (-0.3179, -0.0666, 0.1562)
C7: at (0.0864, -0.0132, 0.0573)
H8: at (0.3068, 0.0782, -0.1901)
C9: at (0.1389, 0.0303, -0.0708)
H10: at (-0.3679, -0.0116, -0.0316)
C11: at (-0.2828, -0.0266, 0.0330)
H12: at (0.1602, -0.0330, 0.1341)
C13: at (-0.0436, -0.0306, 0.0886)
C14: at (0.2700, 0.0453, -0.0941)

Bonds of each atom but hydrogen, with their lengths:
C5: H1 0.1080, C11 0.1333, C13 0.1449
F6: C11 0.1342
C7: C9 0.1451, H12 0.1083, C13 0.1348
C9: H3 0.1083, C7 0.1451, C14 0.1340
C11: C5 0.1333, F6 0.1342, H10 0.1079
C13: H2 0.1081, C5 0.1449, C7 0.1348
C14: H4 0.1082, H8 0.1079, C9 0.1340

Double bonds: C5=C11, C7=C13, C9=C14

SMILES: C=C/C=C\C=C/F

Atoms in the order of the SMILES: C14, C9, C7, C13, C5, C11, F6